## Tautomeric equilibria, computed (gas phase, 298.15 K, machine-learned potential, ±0.5 kcal/mol)

tautomer A                  tautomer B                  ΔH (A to B) (kcal/mol)  ΔG (A to B) (kcal/mol)  B at equilibrium (%)
O=C(O)N1CCC(C(F)(F)F)C=C1O  O=C(O)N1CCC(C(F)(F)F)CC1=O  -17.5                   -17.6                   >99
CC(C)C(N)=C(O)NCc1ccccc1    CC(C)C(N)C(=O)NCc1ccccc1    -26.9                   -26.2                   >99
CC(C)=C(N)C(O)NCc1ccccc1    CC(C)C(N)C(=O)NCc1ccccc1    -25.8                   -25.0                   >99
CC(C)C(N)C(O)=NCc1ccccc1    CC(C)C(N)C(=O)NCc1ccccc1    -13.7                   -13.6                   >99
CC(C)C(=N)C(O)NCc1ccccc1    CC(C)C(N)C(=O)NCc1ccccc1    -21.7                   -21.3                   >99
CC(C)(C)CC(=O)NC=C(N)O      CC(C)(C)CC(=O)NCC(N)=O      -20.1                   -20.6                   >99
CC(C)(C)CC(O)=NCC(=N)O      CC(C)(C)CC(=O)NCC(N)=O      -25.7                   -25.8                   >99
CC(C)(C)C=C(O)NC=C(N)O      CC(C)(C)CC(=O)NCC(N)=O      -52.3                   -51.6                   >99
CC(C)(C)CC(O)=NCC(N)=O      CC(C)(C)CC(=O)NCC(N)=O      -13.2                   -13.4                   >99
S=C1CC=CN=C1Br              Sc1cccnc1Br                 -29.3                   -29.3                   >99
C=CCCC(=O)CC=O              C=CCCC(=O)C=CO              -4.6                    -3.8                    >99
C=CCCC(O)=CC=O              C=CCCC(=O)C=CO              -0.5                    -0.5                    70
C=CCC=C(O)CC=O              C=CCCC(=O)C=CO              -13.4                   -12.5                   >99
C=CCC=C(O)C=CO              C=CCCC(=O)C=CO              -14.7                   -14.7                   >99
N#CCN=C(O)C(Cl)Cc1ccccc1    N#CCNC(=O)C(Cl)Cc1ccccc1    -13.3                   -13.4                   >99
N#CCNC(O)=C(Cl)Cc1ccccc1    N#CCNC(=O)C(Cl)Cc1ccccc1    -24.5                   -24.2                   >99